Enthalpies of homolysis (calculated, isolated molecules, 298.15 K, machine-learned potential, ±1.9 kJ/mol)

CSC1(C=O)CCC1:

{"bond": "C-S", "radicals_formed": "[CH3] + O=CC1([S])CCC1", "enthalpy_of_homolysis_kj_per_mol": 312}
{"bond": "C-S", "radicals_formed": "C[S] + O=C[C]1CCC1", "enthalpy_of_homolysis_kj_per_mol": 276}
{"bond": "C-C", "radicals_formed": "CS[C]1CCC1 + [CH]=O", "enthalpy_of_homolysis_kj_per_mol": 332}
{"bond": "C-H", "radicals_formed": "[CH2]SC1(C=O)CCC1 + [H]", "enthalpy_of_homolysis_kj_per_mol": 397}
{"bond": "C-H", "radicals_formed": "CSC1([C]=O)CCC1 + [H]", "enthalpy_of_homolysis_kj_per_mol": 378}
{"bond": "C-H", "radicals_formed": "CSC1(C=O)[CH]CC1 + [H]", "enthalpy_of_homolysis_kj_per_mol": 418}
{"bond": "C-H", "radicals_formed": "CSC1(C=O)C[CH]C1 + [H]", "enthalpy_of_homolysis_kj_per_mol": 420}

C1CC2CCNC2CN1:

{"bond": "C-H", "radicals_formed": "[CH]1CC2CCNC2CN1 + [H]", "enthalpy_of_homolysis_kj_per_mol": 390}
{"bond": "C-H", "radicals_formed": "[CH]1CNCC2NCCC12 + [H]", "enthalpy_of_homolysis_kj_per_mol": 413}
{"bond": "C-H", "radicals_formed": "C1C[C]2CCNC2CN1 + [H]", "enthalpy_of_homolysis_kj_per_mol": 405}
{"bond": "C-H", "radicals_formed": "[CH]1CNC2CNCCC12 + [H]", "enthalpy_of_homolysis_kj_per_mol": 416}
{"bond": "C-H", "radicals_formed": "[CH]1CC2CCNCC2N1 + [H]", "enthalpy_of_homolysis_kj_per_mol": 378}
{"bond": "N-H", "radicals_formed": "C1CC2CCNCC2[N]1 + [H]", "enthalpy_of_homolysis_kj_per_mol": 385}
{"bond": "C-H", "radicals_formed": "C1CC2CCN[C]2CN1 + [H]", "enthalpy_of_homolysis_kj_per_mol": 383}
{"bond": "C-H", "radicals_formed": "[CH]1NCCC2CCNC12 + [H]", "enthalpy_of_homolysis_kj_per_mol": 384}
{"bond": "N-H", "radicals_formed": "C1CC2CCNC2C[N]1 + [H]", "enthalpy_of_homolysis_kj_per_mol": 400}

CC(=O)OCCC1CC1:

{"bond": "C-C", "radicals_formed": "[CH3] + O=[C]OCCC1CC1", "enthalpy_of_homolysis_kj_per_mol": 393}
{"bond": "C-O", "radicals_formed": "C[C]=O + [O]CCC1CC1", "enthalpy_of_homolysis_kj_per_mol": 419}
{"bond": "C-O", "radicals_formed": "CC([O])=O + [CH2]CC1CC1", "enthalpy_of_homolysis_kj_per_mol": 374}
{"bond": "C-C", "radicals_formed": "[CH2]OC(C)=O + [CH2]C1CC1", "enthalpy_of_homolysis_kj_per_mol": 363}
{"bond": "C-C", "radicals_formed": "[CH2]COC(C)=O + [CH]1CC1", "enthalpy_of_homolysis_kj_per_mol": 417}
{"bond": "C-H", "radicals_formed": "[CH2]C(=O)OCCC1CC1 + [H]", "enthalpy_of_homolysis_kj_per_mol": 412}
{"bond": "C-H", "radicals_formed": "CC(=O)O[CH]CC1CC1 + [H]", "enthalpy_of_homolysis_kj_per_mol": 411}
{"bond": "C-H", "radicals_formed": "CC(=O)OC[CH]C1CC1 + [H]", "enthalpy_of_homolysis_kj_per_mol": 406}
{"bond": "C-H", "radicals_formed": "CC(=O)OCC[C]1CC1 + [H]", "enthalpy_of_homolysis_kj_per_mol": 445}
{"bond": "C-H", "radicals_formed": "CC(=O)OCCC1[CH]C1 + [H]", "enthalpy_of_homolysis_kj_per_mol": 455}

CN(C=O)CC(C)(C)C:

{"bond": "C-N", "radicals_formed": "[CH3] + CC(C)(C)C[N]C=O", "enthalpy_of_homolysis_kj_per_mol": 381}
{"bond": "C-N", "radicals_formed": "C[N]CC(C)(C)C + [CH]=O", "enthalpy_of_homolysis_kj_per_mol": 387}
{"bond": "C-N", "radicals_formed": "C[N]C=O + [CH2]C(C)(C)C", "enthalpy_of_homolysis_kj_per_mol": 392}
{"bond": "C-C", "radicals_formed": "[CH2]N(C)C=O + C[C](C)C", "enthalpy_of_homolysis_kj_per_mol": 333}
{"bond": "C-C", "radicals_formed": "C[C](C)CN(C)C=O + [CH3]", "enthalpy_of_homolysis_kj_per_mol": 362}
{"bond": "C-H", "radicals_formed": "[CH2]N(C=O)CC(C)(C)C + [H]", "enthalpy_of_homolysis_kj_per_mol": 388}
{"bond": "C-H", "radicals_formed": "CN([C]=O)CC(C)(C)C + [H]", "enthalpy_of_homolysis_kj_per_mol": 394}
{"bond": "C-H", "radicals_formed": "CN([CH]C(C)(C)C)C=O + [H]", "enthalpy_of_homolysis_kj_per_mol": 405}
{"bond": "C-H", "radicals_formed": "[CH2]C(C)(C)CN(C)C=O + [H]", "enthalpy_of_homolysis_kj_per_mol": 425}

CC(O)(O)CC(=O)O:

{"bond": "C-C", "radicals_formed": "[CH3] + O=C(O)C[C](O)O", "enthalpy_of_homolysis_kj_per_mol": 369}
{"bond": "C-O", "radicals_formed": "C[C](O)CC(=O)O + [OH]", "enthalpy_of_homolysis_kj_per_mol": 417}
{"bond": "C-C", "radicals_formed": "C[C](O)O + [CH2]C(=O)O", "enthalpy_of_homolysis_kj_per_mol": 363}
{"bond": "C-C", "radicals_formed": "[CH2]C(C)(O)O + O=[C]O", "enthalpy_of_homolysis_kj_per_mol": 402}
{"bond": "C-O", "radicals_formed": "CC(O)(O)C[C]=O + [OH]", "enthalpy_of_homolysis_kj_per_mol": 464}
{"bond": "C-H", "radicals_formed": "[CH2]C(O)(O)CC(=O)O + [H]", "enthalpy_of_homolysis_kj_per_mol": 434}
{"bond": "O-H", "radicals_formed": "CC([O])(O)CC(=O)O + [H]", "enthalpy_of_homolysis_kj_per_mol": 456}
{"bond": "C-H", "radicals_formed": "CC(O)(O)[CH]C(=O)O + [H]", "enthalpy_of_homolysis_kj_per_mol": 410}
{"bond": "O-H", "radicals_formed": "CC(O)(O)CC([O])=O + [H]", "enthalpy_of_homolysis_kj_per_mol": 467}

N#CCSCCl:

{"bond": "C-C", "radicals_formed": "[C]#N + [CH2]SCCl", "enthalpy_of_homolysis_kj_per_mol": 468}
{"bond": "C-S", "radicals_formed": "[CH2]C#N + [S]CCl", "enthalpy_of_homolysis_kj_per_mol": 276}
{"bond": "C-S", "radicals_formed": "N#CC[S] + [CH2]Cl", "enthalpy_of_homolysis_kj_per_mol": 307}
{"bond": "C-Cl", "radicals_formed": "[CH2]SCC#N + [Cl]", "enthalpy_of_homolysis_kj_per_mol": 323}
{"bond": "C-H", "radicals_formed": "N#C[CH]SCCl + [H]", "enthalpy_of_homolysis_kj_per_mol": 365}
{"bond": "C-H", "radicals_formed": "N#CCS[CH]Cl + [H]", "enthalpy_of_homolysis_kj_per_mol": 394}

CCc1cc(Cl)on1:

{"bond": "C-C", "radicals_formed": "[CH3] + [CH2]c1cc(Cl)on1", "enthalpy_of_homolysis_kj_per_mol": 341}
{"bond": "C-C", "radicals_formed": "[CH2]C + Clc1c[c]no1", "enthalpy_of_homolysis_kj_per_mol": 456}
{"bond": "C-Cl", "radicals_formed": "CCc1c[c]on1 + [Cl]", "enthalpy_of_homolysis_kj_per_mol": 415}
{"bond": "C-H", "radicals_formed": "[CH2]Cc1cc(Cl)on1 + [H]", "enthalpy_of_homolysis_kj_per_mol": 426}
{"bond": "C-H", "radicals_formed": "C[CH]c1cc(Cl)on1 + [H]", "enthalpy_of_homolysis_kj_per_mol": 377}
{"bond": "C-H", "radicals_formed": "CCc1[c]c(Cl)on1 + [H]", "enthalpy_of_homolysis_kj_per_mol": 510}

COc1sncc1Cl:

{"bond": "C-O", "radicals_formed": "[CH3] + [O]c1sncc1Cl", "enthalpy_of_homolysis_kj_per_mol": 238}
{"bond": "C-O", "radicals_formed": "C[O] + Clc1[c]snc1", "enthalpy_of_homolysis_kj_per_mol": 433}
{"bond": "C-Cl", "radicals_formed": "COc1[c]cns1 + [Cl]", "enthalpy_of_homolysis_kj_per_mol": 407}
{"bond": "C-H", "radicals_formed": "[CH2]Oc1sncc1Cl + [H]", "enthalpy_of_homolysis_kj_per_mol": 414}
{"bond": "C-H", "radicals_formed": "COc1sn[c]c1Cl + [H]", "enthalpy_of_homolysis_kj_per_mol": 467}